Calculated positions (Å) and forces (eV/Å, ±0.009), a distorted molecule. Atoms in the order of the SMILES, hydrogens last

COC(=O)C(=C=O)COc1ccccc1

Energy above the relaxed shape: 2.532 eV

atom x y z Fx Fy Fz
C1 -0.805 2.667 -3.084 5.148 -7.111 0.955
O2 -0.532 2.590 -1.644 -0.215 -0.164 -0.393
C3 0.421 1.671 -1.280 -3.596 4.387 4.413
O4 1.066 1.072 -1.993 3.793 -3.999 -5.003
C5 0.613 1.659 0.174 -1.567 1.652 0.401
C6 -0.180 2.494 0.893 1.265 -1.074 -0.741
O7 -0.803 3.191 1.553 -0.442 0.302 0.240
C8 1.687 0.914 0.837 -1.200 -2.377 0.717
O9 1.168 -0.037 1.858 0.553 1.001 -1.180
C10 0.428 -1.092 1.399 0.363 0.287 4.781
C11 -0.145 -1.848 2.487 0.127 0.715 -3.317
C12 -0.893 -2.948 2.073 -0.285 -0.205 1.004
C13 -1.116 -3.437 0.818 5.130 7.265 -3.620
C14 -0.463 -2.542 -0.316 -0.865 -1.441 6.778
C15 0.312 -1.420 0.119 -1.432 -2.077 -5.194
H16 0.151 2.946 -3.575 -1.003 0.083 0.027
H17 -1.576 3.243 -3.177 -4.246 3.505 -0.740
H18 -1.058 1.506 -3.413 0.506 3.117 0.474
H19 2.346 1.469 1.410 1.049 1.398 1.072
H20 2.280 0.393 0.107 0.043 -0.308 -0.467
H21 -0.079 -1.426 3.475 -0.014 -0.377 0.152
H22 -1.417 -3.491 2.788 -0.650 -0.808 1.718
H23 -1.677 -4.192 0.523 -2.457 -3.403 -0.775
H24 -0.562 -2.884 -1.275 -0.068 -0.288 -2.373
H25 0.716 -0.863 -0.749 0.063 -0.081 1.072

Bond to hydrogen, length, relaxed length, force on H away from its neighbour:
C1–H16 1.110 1.088 -0.855
C1–H17 0.967 1.084 5.545
C1–H18 1.233 1.087 -3.165
C8–H19 1.035 1.086 2.012
C8–H20 1.075 1.091 0.490
C11–H21 1.076 1.079 -0.009
C12–H22 1.040 1.082 1.931
C13–H23 0.986 1.081 4.236
C14–H24 1.023 1.081 2.327
C15–H25 1.108 1.080 -0.858